Bond strengths (computed, isolated molecules, 298.15 K, from a machine-learned potential, ±0.5 kcal/mol)

C#Cc1[nH]ccc1NS(=O)(=O)C1C(C#N)NCC1OC:

bond: radicals formed; bond dissociation enthalpy (kcal/mol)
- C-C: [C]#C + COC1CNC(C#N)C1S(=O)(=O)Nc1[c][nH]cc1; 150.0
- C-N: C#Cc1[c]cc[nH]1 + COC1CNC(C#N)C1S([NH])(=O)=O; 112.8
- N-S: C#Cc1[nH]ccc1[NH] + COC1CNC(C#N)C1[S](=O)=O; 61.6
- C-S: C#Cc1[nH]ccc1N[S](=O)=O + COC1[CH]C(C#N)NC1; 74.5
- C-C: C#Cc1[nH]ccc1NS(=O)(=O)C1[CH]NCC1OC + [C]#N; 108.9
- C-O: C#Cc1[nH]ccc1NS(=O)(=O)C1[CH]CNC1C#N + methoxy radical, C[O]; 84.1
- C-O: C#Cc1[nH]ccc1NS(=O)(=O)C1C([O])CNC1C#N + methyl radical, [CH3]; 85.1
- C-H: [C]#Cc1[nH]ccc1NS(=O)(=O)C1C(C#N)NCC1OC + hydrogen atom, [H]; 117.7
- N-H: C#CC1=C(NS(=O)(=O)C2C(C#N)NCC2OC)C=C[N]1 + hydrogen atom, [H]; 90.9
- C-H: C#Cc1[nH][c]cc1NS(=O)(=O)C1C(C#N)NCC1OC + hydrogen atom, [H]; 120.4
- C-H: C#Cc1[nH]c[c]c1NS(=O)(=O)C1C(C#N)NCC1OC + hydrogen atom, [H]; 121.8
- N-H: C#Cc1[nH]ccc1[N]S(=O)(=O)C1C(C#N)NCC1OC + hydrogen atom, [H]; 87.4
- C-H: C#Cc1[nH]ccc1NS(=O)(=O)[C]1C(C#N)NCC1OC + hydrogen atom, [H]; 98.0
- C-H: C#Cc1[nH]ccc1NS(=O)(=O)C1[C](C#N)NCC1OC + hydrogen atom, [H]; 80.6
- N-H: C#Cc1[nH]ccc1NS(=O)(=O)C1C(C#N)[N]CC1OC + hydrogen atom, [H]; 96.2
- C-H: C#Cc1[nH]ccc1NS(=O)(=O)C1C(C#N)N[CH]C1OC + hydrogen atom, [H]; 95.1
- C-H: C#Cc1[nH]ccc1NS(=O)(=O)C1[C](OC)CNC1C#N + hydrogen atom, [H]; 94.5
- C-H: C#Cc1[nH]ccc1NS(=O)(=O)C1C(C#N)NCC1O[CH2] + hydrogen atom, [H]; 96.7

C#Cc1[nH]ccc1S:

- C-C: [C]#C + Sc1[c][nH]cc1; 148.9
- C-S: C#Cc1[c]cc[nH]1 + sulfanyl radical, [SH]; 94.8
- C-H: [C]#Cc1[nH]ccc1S + hydrogen atom, [H]; 117.1
- N-H: C#CC1=C(S)C=C[N]1 + hydrogen atom, [H]; 89.6
- C-H: C#Cc1[nH][c]cc1S + hydrogen atom, [H]; 119.9
- C-H: C#Cc1[nH]c[c]c1S + hydrogen atom, [H]; 120.4
- S-H: C#Cc1[nH]ccc1[S] + hydrogen atom, [H]; 76.8

C#Cc1[nH]nc(C(=O)OC)c1S:

- C-C: [C]#C + COC(=O)c1n[nH][c]c1S; 148.1
- C-C: C#Cc1[nH]n[c]c1S + CO[C]=O; 113.1
- C-O: C#Cc1[nH]nc([C]=O)c1S + methoxy radical, C[O]; 100.5
- C-O: C#Cc1[nH]nc(C([O])=O)c1S + methyl radical, [CH3]; 89.4
- C-S: C#Cc1[c]c(C(=O)OC)n[nH]1 + sulfanyl radical, [SH]; 98.1
- C-H: [C]#Cc1[nH]nc(C(=O)OC)c1S + hydrogen atom, [H]; 125.2
- N-H: C#CC1=C(S)C(C(=O)OC)=N[N]1 + hydrogen atom, [H]; 98.3
- C-H: C#Cc1[nH]nc(C(=O)O[CH2])c1S + hydrogen atom, [H]; 99.4
- S-H: C#Cc1[nH]nc(C(=O)OC)c1[S] + hydrogen atom, [H]; 83.7